# Bond strengths, computed (gas phase, 298.15 K, ±2 kJ/mol)

## O=CCC(Br)CCC(F)(F)F

| bond | radicals formed | bond dissociation enthalpy (kJ/mol) |
| --- | --- | --- |
| C-Br | O=CC[CH]CCC(F)(F)F + [Br] (bromine atom) | 294.8 |
| C-C | [CH]=O (formyl radical) + [CH2]C(Br)CCC(F)(F)F | 338.7 |
| C-C | [CH2]C=O + FC(F)(F)CC[CH]Br | 343.4 |
| C-H | O=[C]CC(Br)CCC(F)(F)F + [H] (hydrogen atom) | 375.6 |
| C-C | O=CC[CH]Br + [CH2]CC(F)(F)F | 377.2 |
| C-H | O=C[CH]C(Br)CCC(F)(F)F + [H] (hydrogen atom) | 381.1 |
| C-C | [CH2]C(Br)CC=O + [CH2]C(F)(F)F | 386.7 |
| C-H | O=CCC(Br)[CH]CC(F)(F)F + [H] (hydrogen atom) | 409.1 |
| C-H | O=CC[C](Br)CCC(F)(F)F + [H] (hydrogen atom) | 410.1 |
| C-C | [CH2]CC(Br)CC=O + F[C](F)F | 424.9 |
| C-H | O=CCC(Br)C[CH]C(F)(F)F + [H] (hydrogen atom) | 430.0 |
| C-F | O=CCC(Br)CC[C](F)F + [F] (fluorine atom) | 534.8 |

## Oc1ccc2cc(Cl)oc2c1

| bond | radicals formed | bond dissociation enthalpy (kJ/mol) |
| --- | --- | --- |
| O-H | [O]c1ccc2cc(Cl)oc2c1 + [H] (hydrogen atom) | 351.2 |
| C-Cl | Oc1ccc2c[c]oc2c1 + [Cl] (chlorine atom) | 424.4 |
| C-O | [OH] (hydroxyl radical) + Clc1cc2cc[c]cc2o1 | 464.5 |
| C-H | Oc1c[c]c2cc(Cl)oc2c1 + [H] (hydrogen atom) | 476.0 |
| C-H | Oc1[c]cc2cc(Cl)oc2c1 + [H] (hydrogen atom) | 476.2 |
| C-H | Oc1[c]c2oc(Cl)cc2cc1 + [H] (hydrogen atom) | 486.2 |
| C-H | Oc1ccc2[c]c(Cl)oc2c1 + [H] (hydrogen atom) | 507.6 |

## C#Cc1cccc(OCCC)c1

| bond | radicals formed | bond dissociation enthalpy (kJ/mol) |
| --- | --- | --- |
| C-O | C#Cc1cccc([O])c1 + [CH2]CC | 287.7 |
| C-C | C#Cc1cccc(O[CH2])c1 + [CH2]C (ethyl radical) | 368.7 |
| C-C | C#Cc1cccc(OC[CH2])c1 + [CH3] (methyl radical) | 380.0 |
| C-H | C#Cc1cccc(O[CH]CC)c1 + [H] (hydrogen atom) | 404.8 |
| C-H | C#Cc1cccc(OC[CH]C)c1 + [H] (hydrogen atom) | 418.6 |
| C-H | C#Cc1cccc(OCC[CH2])c1 + [H] (hydrogen atom) | 425.4 |
| C-O | C#Cc1c[c]ccc1 + CCC[O] | 428.0 |
| C-H | C#Cc1c[c]cc(OCCC)c1 + [H] (hydrogen atom) | 472.1 |
| C-H | C#Cc1cc[c]c(OCCC)c1 + [H] (hydrogen atom) | 473.2 |
| C-H | C#Cc1[c]c(OCCC)ccc1 + [H] (hydrogen atom) | 476.5 |
| C-H | C#Cc1[c]ccc(OCCC)c1 + [H] (hydrogen atom) | 480.7 |
| C-H | [C]#Cc1cccc(OCCC)c1 + [H] (hydrogen atom) | 544.6 |
| C-C | [C]#C + CCCOc1c[c]ccc1 | 583.7 |